## Calculated electron affinities of radicals (gas phase, 298.15 K, machine-learned potential, ±2 kJ/mol)

radical: anion; electron affinity (kJ/mol)
O=C[CH]C(=O)OCC(F)(F)F: O=C[CH-]C(=O)OCC(F)(F)F; 314.1